**Proton affinities (calculated, gas phase, 298.15 K, from a machine-learned potential, ±2 kJ/mol)**

NCc1ncc(F)cn1:

| ion formed | atom | proton affinity (kJ/mol) |
| --- | --- | --- |
| [NH3+]Cc1ncc(F)cn1 | N | 926.5 |
| NCc1ncc(F)c[nH+]1 | N | 923.4 |

NCc1oc(N)cc1[N+](=O)[O-]:

| ion formed | atom | proton affinity (kJ/mol) |
| --- | --- | --- |
| Nc1cc([N+](=O)[O-])c(C[NH3+])o1 | N | 925.1 |
| NCc1oc([NH3+])cc1[N+](=O)[O-] | N | 809.2 |

CC(=O)NCNC(=O)OCS:

| ion formed | atom | proton affinity (kJ/mol) |
| --- | --- | --- |
| CC(=[OH+])NCNC(=O)OCS | O | 916.4 |
| CC(=O)NCNC(=[OH+])OCS | O | 901.1 |
| CC(=O)NCNC(=O)OC[SH2+] | S | 796.6 |

COCC=CC=Cc1ccncc1:

| ion formed | atom | proton affinity (kJ/mol) |
| --- | --- | --- |
| COCC=CC=Cc1cc[nH+]cc1 | N | 974.4 |
| C[OH+]CC=CC=Cc1ccncc1 | O | 823.7 |

CN(C)c1cnc(C#N)cn1:

| ion formed | atom | proton affinity (kJ/mol) |
| --- | --- | --- |
| CN(C)c1cnc(C#N)c[nH+]1 | N | 885.0 |
| CN(C)c1c[nH+]c(C#N)cn1 | N | 882.5 |
| C[NH+](C)c1cnc(C#N)cn1 | N | 856.6 |
| CN(C)c1cnc(C#[NH+])cn1 | N | 847.5 |

C=CCC1CCC(C(=O)OC)C1=O:

| ion formed | atom | proton affinity (kJ/mol) |
| --- | --- | --- |
| C=CCC1CCC(C(=[OH+])OC)C1=O | O | 881.7 |
| C=CCC1CCC(C(=O)OC)C1=[OH+] | O | 876.1 |

Nc1ccc(C2CCC=C2C(F)F)cc1:

| ion formed | atom | proton affinity (kJ/mol) |
| --- | --- | --- |
| [NH3+]c1ccc(C2CCC=C2C(F)F)cc1 | N | 894.5 |

CCN1CCC(S(C)(=O)=O)C1:

| ion formed | atom | proton affinity (kJ/mol) |
| --- | --- | --- |
| CC[NH+]1CCC(S(C)(=O)=O)C1 | N | 972.7 |